Computed effects of one substituent (isolated molecules, 298.15 K, ±1.8 kJ/mol)

Bond dissociation enthalpy:

substituent       molecule             product                    bond dissociation enthalpy (kJ/mol)
trifluoromethoxy  O=C(NCCO)NOC(F)(F)F  O=[C]NCCO + [NH]OC(F)(F)F  334
carboxymethyl     O=C(O)CNC(=O)NCCO    [NH]CC(=O)O + O=[C]NCCO    397
ethyl             CCNC(=O)NCCO         CC[NH] + O=[C]NCCO         397
chloromethyl      O=C(NCCl)NCCO        O=[C]NCCO + [NH]CCl        398
methoxymethyl     COCNC(=O)NCCO        COC[NH] + O=[C]NCCO        398
2-oxopropyl       CC(=O)CNC(=O)NCCO    CC(=O)C[NH] + O=[C]NCCO    399
H                 NC(=O)NCCO           [NH2] + O=[C]NCCO          408
acetyl            CC(=O)NC(=O)NCCO     CC([NH])=O + O=[C]NCCO     441
carboxy           O=C(O)NC(=O)NCCO     [NH]C(=O)O + O=[C]NCCO     443

substituent                molecule                    product                             bond dissociation enthalpy (kJ/mol)
trimethylsilyl             C[Si](C)(C)CC(N)C#N         C[Si](C)(C)C[CH]C#N + [NH2]         313
tert-butyl                 CC(C)(C)CC(N)C#N            CC(C)(C)C[CH]C#N + [NH2]            316
dihydroxyboryl             N#CC(N)CB(O)O               N#C[CH]CB(O)O + [NH2]               320
trifluoromethyl            N#CC(N)CC(F)(F)F            N#C[CH]CC(F)(F)F + [NH2]            323
methylthio                 CSCC(N)C#N                  CSC[CH]C#N + [NH2]                  325
methylsulfonyl             CS(=O)(=O)CC(N)C#N          CS(=O)(=O)C[CH]C#N + [NH2]          325
H                          CC(N)C#N                    C[CH]C#N + [NH2]                    325
bromo                      N#CC(N)CBr                  N#C[CH]CBr + [NH2]                  326
methyl                     CCC(N)C#N                   CC[CH]C#N + [NH2]                   326
isopropenyl                C=C(C)CC(N)C#N              C=C(C)C[CH]C#N + [NH2]              327
cyclobutyl                 N#CC(N)CC1CCC1              N#C[CH]CC1CCC1 + [NH2]              327
formyl                     N#CC(N)CC=O                 N#C[CH]CC=O + [NH2]                 327
2-hydroxyethyl             N#CC(N)CCCO                 N#C[CH]CCCO + [NH2]                 327
allyl                      C=CCCC(N)C#N                C=CCC[CH]C#N + [NH2]                329
fluoromethyl               N#CC(N)CCF                  N#C[CH]CCF + [NH2]                  329
carboxymethyl              N#CC(N)CCC(=O)O             N#C[CH]CCC(=O)O + [NH2]             329
carboxy                    N#CC(N)CC(=O)O              N#C[CH]CC(=O)O + [NH2]              329
benzyl                     N#CC(N)CCc1ccccc1           N#C[CH]CCc1ccccc1 + [NH2]           329
difluoromethyl             N#CC(N)CC(F)F               N#C[CH]CC(F)F + [NH2]               329
carbamoyl                  N#CC(N)CC(N)=O              N#C[CH]CC(N)=O + [NH2]              330
mercapto                   N#CC(N)CS                   N#C[CH]CS + [NH2]                   330
2-furyl                    N#CC(N)Cc1ccco1             N#C[CH]Cc1ccco1 + [NH2]             331
cyanomethyl                N#CCCC(N)C#N                N#C[CH]CCC#N + [NH2]                331
chloro                     N#CC(N)CCl                  N#C[CH]CCl + [NH2]                  331
vinyl                      C=CCC(N)C#N                 C=CC[CH]C#N + [NH2]                 331
acetoxy                    CC(=O)OCC(N)C#N             CC(=O)OC[CH]C#N + [NH2]             332
4-methylphenyl             Cc1ccc(CC(N)C#N)cc1         Cc1ccc(C[CH]C#N)cc1 + [NH2]         332
methoxy                    COCC(N)C#N                  COC[CH]C#N + [NH2]                  332
phenyl                     N#CC(N)Cc1ccccc1            N#C[CH]Cc1ccccc1 + [NH2]            332
4-aminophenyl              N#CC(N)Cc1ccc(N)cc1         N#C[CH]Cc1ccc(N)cc1 + [NH2]         332
fluoro                     N#CC(N)CF                   N#C[CH]CF + [NH2]                   333
4-pyridyl                  N#CC(N)Cc1ccncc1            N#C[CH]Cc1ccncc1 + [NH2]            333
4-methoxyphenyl            COc1ccc(CC(N)C#N)cc1        COc1ccc(C[CH]C#N)cc1 + [NH2]        333
4-chlorophenyl             N#CC(N)Cc1ccc(Cl)cc1        N#C[CH]Cc1ccc(Cl)cc1 + [NH2]        333
4-fluorophenyl             N#CC(N)Cc1ccc(F)cc1         N#C[CH]Cc1ccc(F)cc1 + [NH2]         333
amino                      N#CC(N)CN                   N#C[CH]CN + [NH2]                   333
propynyl                   CC#CCC(N)C#N                CC#CC[CH]C#N + [NH2]                333
4-(trifluoromethyl)phenyl  N#CC(N)Cc1ccc(C(F)(F)F)cc1  N#C[CH]Cc1ccc(C(F)(F)F)cc1 + [NH2]  333
cyano                      N#CCC(N)C#N                 N#C[CH]CC#N + [NH2]                 333
hydroxy                    N#CC(N)CO                   N#C[CH]CO + [NH2]                   338

Deprotonation enthalpy:

substituent      molecule                      product                           deprotonation enthalpy (kJ/mol)
nitro            CC(=O)OCNC(=O)NC[N+](=O)[O-]  CC(=O)OCNC(=O)N[CH-][N+](=O)[O-]  1452
acetyl           CC(=O)CNC(=O)NCOC(C)=O        CC(=O)[CH-]NC(=O)NCOC(C)=O        1459
formyl           CC(=O)OCNC(=O)NCC=O           CC(=O)OCNC(=O)N[CH-]C=O           1466
carboxy          CC(=O)OCNC(=O)NCC(=O)O        CC(=O)OCNC(=O)N[CH-]C(=O)O        1469
cyano            CC(=O)OCNC(=O)NCC#N           CC(=O)OCNC(=O)N[CH-]C#N           1469
methylsulfonyl   CC(=O)OCNC(=O)NCS(C)(=O)=O    CC(=O)OCNC(=O)N[CH-]S(C)(=O)=O    1477
carbamoyl        CC(=O)OCNC(=O)NCC(N)=O        CC(=O)OCNC(=O)N[CH-]C(N)=O        1500
methoxycarbonyl  COC(=O)CNC(=O)NCOC(C)=O       COC(=O)[CH-]NC(=O)NCOC(C)=O       1509